## Calculated bond strengths (isolated molecules, 298.15 K, ±0.5 kcal/mol)

### N#CCc1ccnc(C=O)n1

| bond | radicals formed | bond dissociation enthalpy (kcal/mol) |
| --- | --- | --- |
| C-C | [C]#N + [CH2]c1ccnc(C=O)n1 | 109.2 |
| C-C | [CH2]C#N + O=Cc1n[c]ccn1 | 91.7 |
| C-C | N#CCc1ccn[c]n1 + [CH]=O | 91.4 |
| C-H | N#C[CH]c1ccnc(C=O)n1 + [H] | 86.4 |
| C-H | N#CCc1[c]cnc(C=O)n1 + [H] | 115.8 |
| C-H | N#CCc1c[c]nc(C=O)n1 + [H] | 108.1 |
| C-H | N#CCc1ccnc([C]=O)n1 + [H] | 91.7 |

### N#Cc1cccc(CCCl)c1

| bond | radicals formed | bond dissociation enthalpy (kcal/mol) |
| --- | --- | --- |
| C-C | [C]#N + ClCCc1c[c]ccc1 | 133.3 |
| C-C | N#Cc1c[c]ccc1 + [CH2]CCl | 103.0 |
| C-C | [CH2]c1cccc(C#N)c1 + [CH2]Cl | 76.5 |
| C-Cl | [CH2]Cc1cccc(C#N)c1 + [Cl] | 84.8 |
| C-H | N#Cc1[c]ccc(CCCl)c1 + [H] | 114.9 |
| C-H | N#Cc1c[c]cc(CCCl)c1 + [H] | 113.4 |
| C-H | N#Cc1cc[c]c(CCCl)c1 + [H] | 112.9 |
| C-H | N#Cc1cccc([CH]CCl)c1 + [H] | 88.6 |
| C-H | N#Cc1cccc(C[CH]Cl)c1 + [H] | 97.8 |
| C-H | N#Cc1[c]c(CCCl)ccc1 + [H] | 114.5 |

### O=C(O)Cc1cc(-c2ccncc2)n[nH]1

| bond | radicals formed | bond dissociation enthalpy (kcal/mol) |
| --- | --- | --- |
| C-O | O=[C]Cc1cc(-c2ccncc2)n[nH]1 + [OH] | 110.7 |
| C-C | O=[C]O + [CH2]c1cc(-c2ccncc2)n[nH]1 | 80.9 |
| C-C | [CH2]C(=O)O + [c]1cc(-c2ccncc2)n[nH]1 | 107.5 |
| C-C | O=C(O)Cc1c[c]n[nH]1 + [c]1ccncc1 | 124.2 |
| O-H | [O]C(=O)Cc1cc(-c2ccncc2)n[nH]1 + [H] | 111.8 |
| C-H | O=C(O)[CH]c1cc(-c2ccncc2)n[nH]1 + [H] | 80.9 |
| C-H | O=C(O)Cc1[c]c(-c2ccncc2)n[nH]1 + [H] | 120.1 |
| C-H | O=C(O)Cc1cc(-c2[c]cncc2)n[nH]1 + [H] | 112.8 |
| C-H | O=C(O)Cc1cc(-c2c[c]ncc2)n[nH]1 + [H] | 107.2 |
| N-H | O=C(O)CC1=CC(c2ccncc2)=N[N]1 + [H] | 102.8 |

### NCCN=CC[N+](=O)[O-]

| bond | radicals formed | bond dissociation enthalpy (kcal/mol) |
| --- | --- | --- |
| C-N | [NH2] + [CH2]CN=CC[N+](=O)[O-] | 87.3 |
| C-C | [CH2]N + [CH2]N=CC[N+](=O)[O-] | 71.7 |
| C-N | [CH2]CN + [N]=CC[N+](=O)[O-] | 79.1 |
| C-C | [CH]=NCCN + [CH2][N+](=O)[O-] | 88.6 |
| N-H | [NH]CCN=CC[N+](=O)[O-] + [H] | 100.1 |
| C-H | N[CH]CN=CC[N+](=O)[O-] + [H] | 91.6 |
| C-H | NC[CH]N=CC[N+](=O)[O-] + [H] | 86.4 |
| C-H | NCCN=[C]C[N+](=O)[O-] + [H] | 98.6 |
| C-H | NCCN=C[CH][N+](=O)[O-] + [H] | 88.9 |
| C-N | [CH2]C=NCCN + O=[N+][O-] | 47.8 |

### C=CC1CC(C(C)=O)C(=O)O1

| bond | radicals formed | bond dissociation enthalpy (kcal/mol) |
| --- | --- | --- |
| C-C | [CH]=C + CC(=O)C1C[CH]OC1=O | 100.2 |
| C-C | C=CC1C[CH]C(=O)O1 + C[C]=O | 79.0 |
| C-C | C=CC1CC([C]=O)C(=O)O1 + [CH3] | 88.5 |
| C-H | [CH]=CC1CC(C(C)=O)C(=O)O1 + [H] | 112.2 |
| C-H | C=[C]C1CC(C(C)=O)C(=O)O1 + [H] | 109.9 |
| C-H | C=C[C]1CC(C(C)=O)C(=O)O1 + [H] | 82.8 |
| C-H | C=CC1[CH]C(C(C)=O)C(=O)O1 + [H] | 100.8 |
| C-H | C=CC1C[C](C(C)=O)C(=O)O1 + [H] | 90.0 |
| C-H | [CH2]C(=O)C1CC(C=C)OC1=O + [H] | 96.9 |

### CSc1cccc(OC(C)=O)c1

| bond | radicals formed | bond dissociation enthalpy (kcal/mol) |
| --- | --- | --- |
| C-S | [CH3] + CC(=O)Oc1cccc([S])c1 | 67.6 |
| C-S | C[S] + CC(=O)Oc1c[c]ccc1 | 86.4 |
| C-O | CSc1c[c]ccc1 + CC([O])=O | 99.6 |
| C-O | CSc1cccc([O])c1 + C[C]=O | 75.1 |
| C-C | CSc1cccc(O[C]=O)c1 + [CH3] | 92.8 |
| C-H | [CH2]Sc1cccc(OC(C)=O)c1 + [H] | 94.1 |
| C-H | CSc1[c]ccc(OC(C)=O)c1 + [H] | 112.9 |
| C-H | CSc1c[c]cc(OC(C)=O)c1 + [H] | 112.7 |
| C-H | CSc1cc[c]c(OC(C)=O)c1 + [H] | 114.3 |
| C-H | [CH2]C(=O)Oc1cccc(SC)c1 + [H] | 98.6 |
| C-H | CSc1[c]c(OC(C)=O)ccc1 + [H] | 112.0 |